## Calculated geometry and vibrations (isolated molecules, Å, at the energy minimum)

### CC(=O)Oc1cccc(C(=O)OC[N+](=O)[O-])c1, C10H9NO6

Frequencies (harmonic, cm-1): 21, 33, 43, 48, 61, 82, 93, 99, 161, 174, 271, 307, 323, 332, 347, 389, 439, 478, 525, 539, 563, 575, 598, 669, 680, 701, 719, 772, 794, 826, 884, 918, 920, 942, 954, 1004, 1019, 1031, 1058, 1071, 1108, 1113, 1169, 1177, 1222, 1246, 1300, 1306, 1320, 1345, 1386, 1410, 1413, 1471, 1474, 1480, 1487, 1526, 1641, 1642, 1655, 1807, 1826, 3068, 3124, 3143, 3186, 3199, 3205, 3213, 3221, 3244
Zero-point energy: 118.1 kcal/mol
Entropy at 298.15 K (vibrations below 60 cm^-1 counted as 60): 540.3 J/(mol K)
Rotational constants (GHz): 0.805, 0.242, 0.203

26
CC(=O)Oc1cccc(C(=O)OC[N+](=O)[O-])c1
C 3.280 1.809 2.635
C 2.464 1.452 1.432
O 2.852 0.884 0.451
O 1.177 1.881 1.600
C 0.268 1.639 0.579
C -0.436 2.728 0.092
C -1.414 2.532 -0.879
C -1.673 1.256 -1.357
C -0.952 0.173 -0.856
C -1.264 -1.168 -1.395
O -2.121 -1.417 -2.197
O -0.438 -2.133 -0.884
C -0.730 -3.419 -1.303
N -1.890 -3.994 -0.520
O -2.160 -5.149 -0.801
O -2.446 -3.296 0.301
C 0.023 0.354 0.122
H 2.819 1.394 3.528
H 4.286 1.425 2.513
H 3.303 2.891 2.747
H -0.218 3.712 0.479
H -1.968 3.376 -1.259
H -2.426 1.080 -2.111
H 0.119 -4.055 -1.084
H -1.033 -3.474 -2.343
H 0.577 -0.484 0.511

### CC(=O)C[C@H]1O[C@H]1CN, C6H11NO2

Frequencies (harmonic, cm-1): 30, 60, 99, 114, 144, 239, 270, 312, 345, 404, 454, 466, 533, 611, 791, 815, 849, 871, 898, 926, 965, 1029, 1058, 1064, 1111, 1128, 1180, 1194, 1222, 1228, 1296, 1344, 1366, 1393, 1402, 1422, 1461, 1474, 1486, 1508, 1515, 1676, 1770, 3044, 3050, 3061, 3087, 3100, 3115, 3116, 3137, 3166, 3499, 3585
Zero-point energy: 106.5 kcal/mol
Entropy at 298.15 K (vibrations below 60 cm^-1 counted as 60): 415.7 J/(mol K)
Rotational constants (GHz): 2.306, 1.191, 0.903

20
CC(=O)C[C@H]1O[C@H]1CN
C 2.096 -2.008 -0.479
C 1.102 -0.897 -0.685
O 1.432 0.188 -1.112
C -0.332 -1.201 -0.306
C -1.304 -0.149 -0.753
O -2.482 -0.002 0.050
C -1.549 1.086 -0.010
C -0.813 1.461 1.248
N 0.322 2.345 1.010
H 2.065 -2.348 0.557
H 1.831 -2.860 -1.105
H 3.094 -1.662 -0.727
H -0.612 -2.173 -0.719
H -0.374 -1.320 0.779
H -1.497 -0.128 -1.820
H -1.913 1.934 -0.585
H -0.466 0.563 1.757
H -1.504 1.955 1.932
H 0.901 1.965 0.271
H 0.002 3.251 0.695

### CC(=O)C[C@H]1O[C@@H]1CN, C6H11NO2

Frequencies (harmonic, cm-1): 55, 70, 116, 152, 160, 197, 226, 260, 360, 378, 455, 517, 605, 670, 748, 809, 843, 876, 911, 946, 986, 1033, 1049, 1066, 1122, 1136, 1148, 1206, 1210, 1254, 1293, 1321, 1336, 1382, 1399, 1438, 1470, 1484, 1486, 1509, 1519, 1650, 1772, 2989, 3042, 3052, 3071, 3108, 3115, 3153, 3164, 3166, 3513, 3603
Zero-point energy: 106.7 kcal/mol
Entropy at 298.15 K (vibrations below 60 cm^-1 counted as 60): 412.3 J/(mol K)
Rotational constants (GHz): 3.813, 0.881, 0.842

20
CC(=O)C[C@H]1O[C@@H]1CN
C -1.159 -1.483 -2.370
C -1.587 -0.520 -1.301
O -2.072 0.562 -1.555
C -1.359 -0.945 0.138
C -0.079 -0.369 0.691
O 1.014 -0.253 -0.241
C 0.429 0.944 0.310
C 1.327 1.745 1.208
N 2.064 0.876 2.117
H -1.331 -1.054 -3.351
H -0.103 -1.712 -2.233
H -1.715 -2.416 -2.267
H -1.314 -2.033 0.207
H -2.196 -0.592 0.741
H 0.225 -0.744 1.660
H -0.142 1.519 -0.411
H 1.971 2.364 0.572
H 0.704 2.423 1.794
H 2.660 0.263 1.576
H 2.663 1.425 2.715

### NC(=O)/C=C/Cc1ccccc1, C10H11NO

Frequencies (harmonic, cm-1): 23, 34, 48, 57, 143, 167, 193, 231, 336, 410, 424, 449, 504, 559, 606, 629, 662, 696, 712, 770, 813, 835, 861, 924, 946, 952, 988, 1003, 1006, 1013, 1021, 1051, 1091, 1100, 1172, 1199, 1205, 1232, 1246, 1323, 1334, 1361, 1363, 1401, 1476, 1488, 1535, 1626, 1633, 1655, 1706, 1760, 3028, 3063, 3162, 3168, 3172, 3172, 3187, 3196, 3208, 3616, 3758
Zero-point energy: 118.2 kcal/mol
Entropy at 298.15 K (vibrations below 60 cm^-1 counted as 60): 453.6 J/(mol K)
Rotational constants (GHz): 1.865, 0.465, 0.428

23
NC(=O)/C=C/Cc1ccccc1
N -0.685 -3.596 1.008
C -0.630 -2.538 1.863
O -0.801 -2.665 3.061
C -0.349 -1.234 1.204
C -0.273 -0.122 1.934
C 0.006 1.255 1.407
C 0.210 1.322 -0.080
C 1.480 1.156 -0.631
C 1.666 1.174 -2.009
C 0.579 1.357 -2.856
C -0.692 1.523 -2.318
C -0.873 1.505 -0.939
H -0.523 -3.489 0.026
H -0.855 -4.508 1.387
H -0.206 -1.212 0.130
H -0.426 -0.220 3.003
H 0.889 1.644 1.922
H -0.820 1.908 1.700
H 2.329 1.012 0.026
H 2.658 1.049 -2.420
H 0.721 1.373 -3.927
H -1.542 1.671 -2.969
H -1.864 1.633 -0.522